# Heats of reaction (calculated, isolated molecules, 298.15 K, from a machine-learned potential, ±0.6 kcal/mol)

reaction: reaction enthalpy (kcal/mol)
NC(F)c1ncsn1 + ClCl -> NC(F)(Cl)c1ncsn1 + Cl: -27.5
NC(F)c1ncsn1 + ClCl -> NC(F)c1nsc(Cl)n1 + Cl: -26.3
NC(F)c1ncsn1 + O[N+](=O)[O-] -> NC(F)c1nsc([N+](=O)[O-])n1 + O: -20.2
CCC=CCC#N + Br -> CCCC(Br)CC#N: -16.6
CCC=CCC#N + Cl -> CCC(Cl)CCC#N: -16.1
CCC=CCC#N + Cl -> CCCC(Cl)CC#N: -14.9
CCC=CCC#N + O -> CCC=CCC(N)=O: -17.5
NCC1CCCOC1 + ClCl -> NCC1COCCC1Cl + Cl: -31.9
NCC1CCCOC1 + ClCl -> NCC1CCCOC1Cl + Cl: -34.4
NCC1CCCOC1 + C -> CC1CCCOC1 + CN: 4.1
C#CCSCS(C)(=O)=O + [H][H] -> C=CCSCS(C)(=O)=O: -43.3
C#CCSCS(C)(=O)=O + OO -> C#CCS(=O)CS(C)(=O)=O + O: -49.5
C#CCSCS(C)(=O)=O + ClCl -> C#CCSCS(=O)(=O)CCl + Cl: -23.2
C#CCSCS(C)(=O)=O + ClCl -> C#CC(Cl)SCS(C)(=O)=O + Cl: -24.4
COC(C)Cl + C -> CC + COCCl: 8.3
COC(C)Cl + ClCl -> COC(C)(Cl)Cl + Cl: -29.2
COC(C)Cl + ClCl -> COC(Cl)CCl + Cl: -26.1
COC(C)Cl -> C=COC + Cl: 17.3
CC1CCCNCNC1 + ClCl -> CC1CCCNC(Cl)NC1 + Cl: -37.9
CC1CCCNCNC1 + ClCl -> CC1(Cl)CCCNCNC1 + Cl: -33.1
CCc1cc(F)on1 + C -> CC + Cc1cc(F)on1: 2.3
CCc1cc(F)on1 + ClCl -> CCc1noc(F)c1Cl + Cl: -23.6
CCc1cc(F)on1 + ClCl -> Fc1cc(CCCl)no1 + Cl: -27.8
CCc1cc(F)on1 + ClCl -> CC(Cl)c1cc(F)on1 + Cl: -28.4
N#CCC=CC(=O)O + C -> CC=CCC#N + O=CO: 8.6
N#CCC=CC(=O)O + C -> C#N + CCC=CC(=O)O: 7.6
N#CCC=CC(=O)O + C=CC=C -> N#CCC1CC=CCC1C(=O)O: -40.6
N#CCC=CC(=O)O + BrBr -> N#CCC(Br)C(Br)C(=O)O: -22.5
CC(C)CNCC=O + NO -> CC(C)CNCC=NO + O: -12.2
CC(C)CNCC=O + C#N -> CC(C)CNCC(O)C#N: -16.5
CC(C)CNCC=O + ClCl -> CC(C)C(Cl)NCC=O + Cl: -35.4
CC(C)CNCC=O + [H][H] -> CC(C)CNCCO: -18.9
C=CCNC(=O)C(N)S + O -> NC(S)C(=O)NCCCO: -10.1
C=CCNC(=O)C(N)S + O -> C=CCN + NC(S)C(=O)O: 8.3
C=CCNC(=O)C(N)S + ClCl -> C=CC(Cl)NC(=O)C(N)S + Cl: -30.4
C=CCNC(=O)C(N)S + ClCl -> C=CCNC(=O)C(N)(S)Cl + Cl: -30.3
O=CC(=O)C1CCC1 + CO -> COC(O)(C=O)C1CCC1: -11.9
O=CC(=O)C1CCC1 + [H][H] -> O=C(CO)C1CCC1: -23.8
O=CC(=O)C1CCC1 + [H][H] -> CCCCC(=O)C=O: -34.3
O=CC(=O)C1CCC1 + CN -> CN=C(C=O)C1CCC1 + O: -3.8
C=C(C)[SiH2]OC + Cl -> CO[SiH2]C(C)(C)Cl: -15.9
C=C(C)[SiH2]OC + ClCl -> C=C(CCl)[SiH2]OC + Cl: -27.6
C=C(C)[SiH2]OC + Cl -> CO[SiH2]C(C)CCl: -12.9
C=C(C)[SiH2]OC + BrBr -> CO[SiH2]C(C)(Br)CBr: -28.1